**Electron affinities of radicals, computed (gas phase, 298.15 K, ±0.4 kcal/mol)**

radical: anion, electron affinity (kcal/mol)
C=CC(=C)CC[O]: C=CC(=C)CC[O-], 46.4